## Calculated enthalpies of isomers (gas phase, 298.15 K)

### C17H25NO4S (±0.3 kcal/mol)

isomer: ΔH relative to the lowest isomer listed (kcal/mol)
CC(=O)[C@H]1CS[C@H]([C@@](C)(C(=O)C[N+](=O)[O-])[C@@H]2CC[C@@H]3CC[C@@H]32)C1: 0.0
CC(=O)[C@H]1CS[C@H]([C@](C)(C(=O)C[N+](=O)[O-])[C@H]2CC[C@H]3CC[C@H]32)C1: 0.5
CC(=O)[C@H]1CS[C@H]([C@](C)(C(=O)C[N+](=O)[O-])[C@@H]2CC[C@@H]3CC[C@@H]32)C1: 1.3
CC(=O)[C@H]1CS[C@H]([C@@](C)(C(=O)C[N+](=O)[O-])[C@H]2CC[C@@H]3CC[C@H]32)C1: 19.6

### C8H8N2O (±0.5 kcal/mol)

C=Cc1ccnc(C(C)=O)n1: 0.0
C=NC(=O)Cc1ccncc1: 1.3
N=C=NCOc1ccccc1: 8.9

### C10H14O2 (±0.5 kcal/mol)

OCCCc1cccc(CO)c1: 0.0
COCCc1ccc(OC)cc1: 16.2
CC(=O)CC(=O)/C=C/CC1CC1: 26.9
C#CCC[C@H](CC=C)OC(C)=O: 37.5

### C13H16N2 (±0.2 kcal/mol)

NC/C=C/C=C/C=C/c1ccc(N)cc1: 0.0
NC/C=C/C=C\C=C\c1ccc(N)cc1: 1.4
NC/C=C/C=C/C=C\c1ccc(N)cc1: 2.5
NC/C=C/C=C\C=C/c1ccc(N)cc1: 4.0